Vibrations, calculated (isolated molecules, harmonic)

NCN1C[C@@H](Cl)CC1=O, C5H9ClN2O

Harmonic vibrations (cm^-1): 46, 71, 124, 177, 215, 284, 349, 377, 418, 487, 536, 600, 670, 754, 832, 851, 891, 927, 967, 1045, 1064, 1121, 1131, 1168, 1196, 1224, 1262, 1274, 1320, 1341, 1350, 1394, 1419, 1456, 1473, 1489, 1535, 1664, 1776, 3016, 3069, 3081, 3098, 3120, 3145, 3152, 3516, 3609
Zero-point energy: 93.0 kcal/mol
Entropy at 298.15 K (vibrations below 60 cm^-1 counted as 60): 397.2 J/(mol K)
Rotational constants (GHz): 2.652, 0.814, 0.679

NN1C[C@@H](C(=O)O)CC1=O, C5H8N2O3

Harmonic vibrations (cm^-1): 32, 78, 143, 170, 187, 234, 286, 334, 374, 470, 558, 606, 622, 646, 672, 754, 796, 873, 936, 1004, 1016, 1069, 1085, 1126, 1163, 1193, 1230, 1269, 1280, 1307, 1331, 1337, 1366, 1428, 1447, 1480, 1539, 1697, 1775, 1823, 3021, 3078, 3086, 3125, 3144, 3449, 3531, 3770
Zero-point energy: 90.0 kcal/mol
Entropy at 298.15 K (vibrations below 60 cm^-1 counted as 60): 402.7 J/(mol K)
Rotational constants (GHz): 2.885, 0.841, 0.697

NN1C[C@@H](Cl)CC1=O, C4H7ClN2O

Harmonic vibrations (cm^-1): 79, 134, 172, 226, 312, 334, 343, 500, 574, 657, 670, 706, 826, 912, 958, 1008, 1048, 1064, 1089, 1184, 1210, 1265, 1290, 1309, 1316, 1336, 1381, 1458, 1462, 1529, 1696, 1775, 3019, 3063, 3126, 3148, 3154, 3451, 3528
Zero-point energy: 74.8 kcal/mol
Entropy at 298.15 K (vibrations below 60 cm^-1 counted as 60): 366.1 J/(mol K)
Rotational constants (GHz): 2.995, 1.262, 1.065

NN1C[C@@H](S)CC1=O, C4H8N2OS

Harmonic vibrations (cm^-1): 94, 158, 162, 213, 234, 249, 317, 361, 463, 496, 598, 668, 764, 814, 896, 933, 972, 1011, 1067, 1084, 1129, 1180, 1229, 1261, 1270, 1307, 1330, 1345, 1362, 1443, 1471, 1533, 1698, 1773, 2695, 3022, 3059, 3079, 3121, 3143, 3451, 3530
Zero-point energy: 80.0 kcal/mol
Entropy at 298.15 K (vibrations below 60 cm^-1 counted as 60): 375.8 J/(mol K)
Rotational constants (GHz): 3.788, 1.054, 0.859